Calculated reaction enthalpies from bond strengths (gas phase, 298.15 K, bond dissociation enthalpies in kcal/mol, machine-learned potential, ±0.6 kcal/mol):

COP(=O)(O)OCc1ccc(C(F)(F)F)cc1 + hydrogen chloride (Cl) -> COP(=O)(O)OCc1ccc(Cl)cc1 + fluoroform (FC(F)F); broken C-C in COP(=O)(O)OCc1ccc(C(F)(F)F)cc1 110.3, Cl-H in hydrogen chloride (Cl) 103.0; formed C-Cl in COP(=O)(O)OCc1ccc(Cl)cc1 97.0, C-H in fluoroform (FC(F)F) 106.6; ΔH 213.3 - 203.6 = 9.7 kcal/mol

COP(=O)(O)OCc1ccco1 + chlorine (ClCl) -> 2-chlorofuran (Clc1ccco1) + COP(=O)(O)OCCl; broken C-C in COP(=O)(O)OCc1ccco1 111.7, Cl-Cl in chlorine (ClCl) 57.8; formed C-Cl in 2-chlorofuran (Clc1ccco1) 101.1, C-Cl in COP(=O)(O)OCCl 83.8; ΔH 169.5 - 184.9 = -15.4 kcal/mol